**Calculated bond dissociation enthalpies (gas phase, 298.15 K, from a machine-learned potential, ±1.9 kJ/mol)**

**N#CC(CCl)CC=O**

| bond | radicals formed | bond dissociation enthalpy (kJ/mol) |
| --- | --- | --- |
| C-C | [C]#N + O=CC[CH]CCl | 486.6 |
| C-C | N#C[CH]CC=O + [CH2]Cl | 332.5 |
| C-Cl | [CH2]C(C#N)CC=O + [Cl] | 353.7 |
| C-C | N#C[CH]CCl + [CH2]C=O | 316.5 |
| C-C | [CH2]C(C#N)CCl + [CH]=O | 354.3 |
| C-H | N#C[C](CCl)CC=O + [H] | 382.1 |
| C-H | N#CC([CH]Cl)CC=O + [H] | 413.4 |
| C-H | N#CC([CH]C=O)CCl + [H] | 391.2 |
| C-H | N#CC(CCl)C[C]=O + [H] | 379.2 |

**N#CCCC(F)CC=O**

| bond | radicals formed | bond dissociation enthalpy (kJ/mol) |
| --- | --- | --- |
| C-C | [C]#N + [CH2]CC(F)CC=O | 504.6 |
| C-C | [CH2]C#N + [CH2]C(F)CC=O | 351.8 |
| C-C | [CH2]CC#N + O=CC[CH]F | 389.3 |
| C-F | N#CCC[CH]CC=O + [F] | 477.4 |
| C-C | N#CCC[CH]F + [CH2]C=O | 353.2 |
| C-C | [CH2]C(F)CCC#N + [CH]=O | 349.3 |
| C-H | N#C[CH]CC(F)CC=O + [H] | 392.6 |
| C-H | N#CC[CH]C(F)CC=O + [H] | 423.2 |
| C-H | N#CCC[C](F)CC=O + [H] | 412.0 |
| C-H | N#CCCC(F)[CH]C=O + [H] | 388.2 |
| C-H | N#CCCC(F)C[C]=O + [H] | 377.2 |

**N#CCCCCC=O**

| bond | radicals formed | bond dissociation enthalpy (kJ/mol) |
| --- | --- | --- |
| C-C | [C]#N + [CH2]CCCC=O | 510.1 |
| C-C | [CH2]C#N + [CH2]CCC=O | 350.9 |
| C-C | [CH2]CC#N + [CH2]CC=O | 380.7 |
| C-C | [CH2]CCC#N + [CH2]C=O | 349.1 |
| C-C | [CH2]CCCC#N + [CH]=O | 351.2 |
| C-H | N#C[CH]CCCC=O + [H] | 390.8 |
| C-H | N#CC[CH]CCC=O + [H] | 419.4 |
| C-H | N#CCC[CH]CC=O + [H] | 419.3 |
| C-H | N#CCCC[CH]C=O + [H] | 381.5 |
| C-H | N#CCCCC[C]=O + [H] | 375.2 |

**NC(=O)CCCC=O**

| bond | radicals formed | bond dissociation enthalpy (kJ/mol) |
| --- | --- | --- |
| C-N | [NH2] + O=[C]CCCC=O | 413.3 |
| C-C | N[C]=O + [CH2]CCC=O | 369.2 |
| C-C | [CH2]C(N)=O + [CH2]CC=O | 364.1 |
| C-C | [CH2]CC(N)=O + [CH2]C=O | 350.7 |
| C-C | [CH2]CCC(N)=O + [CH]=O | 354.8 |
| N-H | [NH]C(=O)CCCC=O + [H] | 471.1 |
| C-H | NC(=O)[CH]CCC=O + [H] | 393.4 |
| C-H | NC(=O)C[CH]CC=O + [H] | 410.5 |
| C-H | NC(=O)CC[CH]C=O + [H] | 378.4 |
| C-H | NC(=O)CCC[C]=O + [H] | 372.6 |

**NC(CCl)CC=O**

| bond | radicals formed | bond dissociation enthalpy (kJ/mol) |
| --- | --- | --- |
| C-N | [NH2] + O=CC[CH]CCl | 363.1 |
| C-C | N[CH]CC=O + [CH2]Cl | 343.7 |
| C-Cl | [CH2]C(N)CC=O + [Cl] | 358.5 |
| C-C | N[CH]CCl + [CH2]C=O | 311.1 |
| C-C | [CH2]C(N)CCl + [CH]=O | 353.2 |
| N-H | [NH]C(CCl)CC=O + [H] | 432.5 |
| C-H | N[C](CCl)CC=O + [H] | 370.3 |
| C-H | NC([CH]Cl)CC=O + [H] | 413.0 |
| C-H | NC([CH]C=O)CCl + [H] | 393.3 |
| C-H | NC(CCl)C[C]=O + [H] | 375.9 |

**NCC(N)CC=O**

| bond | radicals formed | bond dissociation enthalpy (kJ/mol) |
| --- | --- | --- |
| C-N | [NH2] + [CH2]C(N)CC=O | 365.4 |
| C-C | [CH2]N + N[CH]CC=O | 320.9 |
| C-N | NC[CH]CC=O + [NH2] | 371.9 |
| C-C | N[CH]CN + [CH2]C=O | 320.0 |
| C-C | [CH2]C(N)CN + [CH]=O | 356.3 |
| N-H | [NH]CC(N)CC=O + [H] | 420.0 |
| C-H | N[CH]C(N)CC=O + [H] | 390.1 |
| C-H | NC[C](N)CC=O + [H] | 381.5 |
| N-H | [NH]C(CN)CC=O + [H] | 425.7 |
| C-H | NCC(N)[CH]C=O + [H] | 386.0 |
| C-H | NCC(N)C[C]=O + [H] | 378.0 |